# Computed isomers (gas phase, 298.15 K)

## C6H9NO (±1.5 kJ/mol)

isomer	relative enthalpy (kJ/mol)
CC/C=C(\O)CC#N	0
C#C[C@@H]1C[N@@]1COC	288

## C12H13N (±1 kJ/mol)

isomer	relative enthalpy (kJ/mol)
C=C(C)/C=C/C=C/c1ccncc1	0
C=C(C)/C=C/C=C\c1ccncc1	10
C=C(C)/C=C\C=C\c1ccncc1	17
C=C(C)/C=C\C=C/c1ccncc1	27

## C11H13NO2 (±3 kJ/mol)

isomer	relative enthalpy (kJ/mol)
CC(=O)CCc1cccc(C(N)=O)c1	0
NC(=O)/C=C/c1cccc(CCO)c1	67
NC(=O)c1cccc(/C=C/CCO)c1	72
NC/C=C/c1cccc(CC(=O)O)c1	72
CC(=O)NC/C=C\c1cccc(O)c1	75
CC(=O)N/C=C\c1cccc(CO)c1	81
COCc1cccc(/C=C/C(N)=O)c1	114
O=[N+]([O-])CCc1cccc(C2CC2)c1	394

## C12H13ClOS (±1 kJ/mol)

isomer	relative enthalpy (kJ/mol)
C=C[C@@H](OC/C=C/S)c1ccc(Cl)cc1	0
C=C[C@@H](OC/C=C\S)c1ccc(Cl)cc1	0